Computed reaction thermochemistry (isolated molecules, 298.15 K, from a machine-learned potential, ±3 kJ/mol)

reaction,type,heat of reaction (kJ/mol),Gibbs energy of reaction (kJ/mol)
COC1CCCC(OC(C)=O)O1 + C = CC + COC1CCCC(OC=O)O1,exchange of groups with methane,42,42
COC1CCCC(OC(C)=O)O1 + O = CC(=O)O + COC1CCCC(O)O1,hydrolysis of the C(=O)-O bond,2,-3
COC1CCCC(OC)O1 + ClCl = COC1CCCC(OCCl)O1 + Cl,chlorination of a saturated carbon,-134,-131
COC1CCCC(OC)O1 + ClCl = COC1CCCC(Cl)(OC)O1 + Cl,chlorination of a saturated carbon,-136,-132